**Bond dissociation enthalpy by substituent (computed, isolated molecules, 298.15 K, from a machine-learned potential, ±1.9 kJ/mol)**

| substituent | molecule | product | bond dissociation enthalpy (kJ/mol) |
| --- | --- | --- | --- |
| acetyl | COC(O)(CN(C)C)C(C)=O | CO[C](CN(C)C)C(C)=O + [OH] | 370.6 |
| propynyl | CC#CC(O)(CN(C)C)OC | CC#C[C](CN(C)C)OC + [OH] | 373.7 |
| carboxy | COC(O)(CN(C)C)C(=O)O | CO[C](CN(C)C)C(=O)O + [OH] | 393.9 |
| H | COC(O)CN(C)C | CO[CH]CN(C)C + [OH] | 423.7 |
| aminomethyl | COC(O)(CN)CN(C)C | CO[C](CN)CN(C)C + [OH] | 426.9 |
| 2-oxopropyl | COC(O)(CC(C)=O)CN(C)C | CO[C](CC(C)=O)CN(C)C + [OH] | 427.1 |

| substituent | molecule | product | bond dissociation enthalpy (kJ/mol) |
| --- | --- | --- | --- |
| H | CNS(=O)(=O)c1cccc(CN)c1 | C[N]S(=O)(=O)c1cccc(CN)c1 + [H] | 421.7 |
| vinyl | C=CCNS(=O)(=O)c1cccc(CN)c1 | C=CC[N]S(=O)(=O)c1cccc(CN)c1 + [H] | 424.3 |
| hydroxymethyl | NCc1cccc(S(=O)(=O)NCCO)c1 | NCc1cccc(S(=O)(=O)[N]CCO)c1 + [H] | 424.5 |
| methylthio | CSCNS(=O)(=O)c1cccc(CN)c1 | CSC[N]S(=O)(=O)c1cccc(CN)c1 + [H] | 425.1 |
| tert-butyl | CC(C)(C)CNS(=O)(=O)c1cccc(CN)c1 | CC(C)(C)C[N]S(=O)(=O)c1cccc(CN)c1 + [H] | 426.5 |
| isopropyl | CC(C)CNS(=O)(=O)c1cccc(CN)c1 | CC(C)C[N]S(=O)(=O)c1cccc(CN)c1 + [H] | 427.3 |
| trifluoromethyl | NCc1cccc(S(=O)(=O)NCC(F)(F)F)c1 | NCc1cccc(S(=O)(=O)[N]CC(F)(F)F)c1 + [H] | 427.4 |
| ethyl | CCCNS(=O)(=O)c1cccc(CN)c1 | CCC[N]S(=O)(=O)c1cccc(CN)c1 + [H] | 427.7 |
| amino | NCNS(=O)(=O)c1cccc(CN)c1 | NC[N]S(=O)(=O)c1cccc(CN)c1 + [H] | 427.7 |
| ethynyl | C#CCNS(=O)(=O)c1cccc(CN)c1 | C#CC[N]S(=O)(=O)c1cccc(CN)c1 + [H] | 428.7 |
| methyl | CCNS(=O)(=O)c1cccc(CN)c1 | CC[N]S(=O)(=O)c1cccc(CN)c1 + [H] | 429.2 |
| dimethylamino | CN(C)CNS(=O)(=O)c1cccc(CN)c1 | CN(C)C[N]S(=O)(=O)c1cccc(CN)c1 + [H] | 429.7 |
| cyclopropyl | NCc1cccc(S(=O)(=O)NCC2CC2)c1 | NCc1cccc(S(=O)(=O)[N]CC2CC2)c1 + [H] | 433.3 |
| aminomethyl | NCCNS(=O)(=O)c1cccc(CN)c1 | NCC[N]S(=O)(=O)c1cccc(CN)c1 + [H] | 433.7 |
| methoxy | COCNS(=O)(=O)c1cccc(CN)c1 | COC[N]S(=O)(=O)c1cccc(CN)c1 + [H] | 435.7 |
| formyl | NCc1cccc(S(=O)(=O)NCC=O)c1 | NCc1cccc(S(=O)(=O)[N]CC=O)c1 + [H] | 438.8 |
| fluoro | NCc1cccc(S(=O)(=O)NCF)c1 | NCc1cccc(S(=O)(=O)[N]CF)c1 + [H] | 439.3 |
| bromo | NCc1cccc(S(=O)(=O)NCBr)c1 | NCc1cccc(S(=O)(=O)[N]CBr)c1 + [H] | 440.9 |
| acetyl | CC(=O)CNS(=O)(=O)c1cccc(CN)c1 | CC(=O)C[N]S(=O)(=O)c1cccc(CN)c1 + [H] | 443.5 |
| cyano | N#CCNS(=O)(=O)c1cccc(CN)c1 | N#CC[N]S(=O)(=O)c1cccc(CN)c1 + [H] | 444.0 |

| substituent | molecule | product | bond dissociation enthalpy (kJ/mol) |
| --- | --- | --- | --- |
| 4-methoxyphenyl | COc1ccc(C(Br)CCO)cc1 | COc1ccc([CH]CCO)cc1 + [Br] | 251.9 |
| acetamido | CC(=O)NC(Br)CCO | CC(=O)N[CH]CCO + [Br] | 275.4 |
| fluoromethyl | OCCC(Br)CF | OCC[CH]CF + [Br] | 292.3 |
| tert-butyl | CC(C)(C)C(Br)CCO | CC(C)(C)[CH]CCO + [Br] | 297.9 |
| methyl | CC(Br)CCO | C[CH]CCO + [Br] | 301.4 |
| H | OCCCBr | [CH2]CCO + [Br] | 301.8 |
| ethyl | CCC(Br)CCO | CC[CH]CCO + [Br] | 302.6 |